Vibrations (computed, gas phase, harmonic):

C=C[C@H](O/C=C\C1CCC1)c1ccc(N)cc1, C15H19NO

Harmonic vibrations (cm^-1): 2, 28, 29, 51, 62, 90, 108, 164, 170, 188, 206, 241, 279, 329, 354, 374, 393, 414, 443, 476, 531, 552, 561, 606, 622, 648, 651, 723, 745, 749, 792, 801, 819, 831, 840, 863, 912, 930, 937, 948, 950, 956, 976, 978, 992, 1021, 1022, 1033, 1039, 1092, 1098, 1111, 1117, 1143, 1192, 1196, 1201, 1235, 1242, 1255, 1262, 1266, 1287, 1288, 1305, 1309, 1325, 1340, 1346, 1355, 1388, 1449, 1455, 1473, 1482, 1491, 1516, 1559, 1635, 1657, 1675, 1693, 1717, 2981, 3052, 3055, 3067, 3082, 3113, 3116, 3131, 3150, 3156, 3164, 3167, 3172, 3178, 3181, 3194, 3244, 3569, 3671
Zero-point energy: 808 kJ/mol
Entropy at 298.15 K (vibrations below 60 cm^-1 counted as 60): 552.0 J/(mol K)
Rotational constants (GHz): 0.767, 0.221, 0.192

C=C[C@H](O/C=C/C1CCC1)c1ccco1, C13H16O2

Harmonic vibrations (cm^-1): 29, 34, 48, 65, 94, 104, 123, 168, 184, 238, 268, 292, 338, 413, 434, 466, 500, 581, 611, 623, 682, 699, 748, 784, 796, 823, 827, 830, 883, 898, 913, 936, 948, 951, 957, 963, 985, 998, 1005, 1023, 1029, 1039, 1099, 1102, 1115, 1170, 1187, 1201, 1204, 1224, 1245, 1254, 1256, 1261, 1270, 1282, 1311, 1316, 1338, 1353, 1378, 1402, 1445, 1452, 1481, 1491, 1517, 1542, 1640, 1696, 1702, 3008, 3047, 3053, 3058, 3067, 3113, 3116, 3132, 3151, 3170, 3174, 3191, 3245, 3260, 3272, 3292
Zero-point energy: 686 kJ/mol
Entropy at 298.15 K (vibrations below 60 cm^-1 counted as 60): 508.6 J/(mol K)
Rotational constants (GHz): 0.984, 0.351, 0.289

C=C[C@H](O/C=C/[C@@H]1CO1)SC, C8H12O2S

Harmonic vibrations (cm^-1): 29, 34, 74, 89, 103, 114, 142, 182, 212, 234, 274, 358, 391, 460, 481, 555, 595, 693, 729, 788, 807, 822, 889, 945, 950, 961, 979, 983, 1003, 1009, 1020, 1065, 1103, 1148, 1164, 1177, 1205, 1265, 1280, 1296, 1320, 1339, 1354, 1371, 1433, 1448, 1471, 1492, 1523, 1690, 1730, 3020, 3052, 3109, 3124, 3147, 3152, 3161, 3183, 3185, 3186, 3210, 3259
Zero-point energy: 488 kJ/mol
Entropy at 298.15 K (vibrations below 60 cm^-1 counted as 60): 475.6 J/(mol K)
Rotational constants (GHz): 1.704, 0.478, 0.422